## Calculated electron affinities of radicals (isolated molecules, 298.15 K, ±0.4 kcal/mol)

radical: anion | electron affinity (kcal/mol)
[O]CCO[N+](=O)[O-]: O=[N+]([O-])OCC[O-] | 57.9